Calculated conformers of O=C(N[C@H]1CCCCO1)N[C@]1(CCO)C[C@@H]2CCCC[C@H]2SCN1 (isolated molecules, atoms numbered as in the SMILES, hydrogens last, machine-learned potential, ±0.4 kJ/mol)

conformer: shape | energy above the lowest (kJ/mol)
1: O1-C2-N3-C4 -152°; C2-N3-C4-C5 161°; O1-C2-N10-C11 3°; C2-N10-C11-C12 63°; N10-C11-C12-C13 59°; hydrogen bond N10-H···O9 2.11 Å | 0.00
2: O1-C2-N3-C4 -28°; C2-N3-C4-C5 158°; O1-C2-N10-C11 136°; C2-N10-C11-C12 79°; N10-C11-C12-C13 162°; hydrogen bond O14-H···N24 2.02 Å | 15.25
3: O1-C2-N3-C4 -10°; C2-N3-C4-C5 88°; O1-C2-N10-C11 3°; C2-N10-C11-C12 -51°; N10-C11-C12-C13 -170°; hydrogen bond N24-H···O14 2.16 Å | 20.53
4: O1-C2-N3-C4 -16°; C2-N3-C4-C5 108°; O1-C2-N10-C11 -14°; C2-N10-C11-C12 -60°; N10-C11-C12-C13 -33°; hydrogen bond N24-H···O1 2.09 Å | 21.48
5: O1-C2-N3-C4 -26°; C2-N3-C4-C5 149°; O1-C2-N10-C11 136°; C2-N10-C11-C12 87°; N10-C11-C12-C13 43° | 23.18